## Conformers of COC/C=C/[C@H](O)C(F)(F)F (computed, isolated molecules, atoms numbered as in the SMILES, hydrogens last, ±0.1 kcal/mol)

| conformer | shape | ΔE (kcal/mol) |
| --- | --- | --- |
| 1 | C1-O2-C3-C4 -180°; O2-C3-C4-C5 0°; C4-C5-C6-O7 0°; C5-C6-O7-H20 177°; C5-C6-C8-F9 179° | 0.00 |
| 2 | C1-O2-C3-C4 69°; O2-C3-C4-C5 -123°; C4-C5-C6-O7 -1°; C5-C6-O7-H20 176°; C5-C6-C8-F9 179° | 0.59 |
| 3 | C1-O2-C3-C4 -178°; O2-C3-C4-C5 1°; C4-C5-C6-O7 -113°; C5-C6-O7-H20 -50°; C5-C6-C8-F9 64° | 0.71 |
| 4 | C1-O2-C3-C4 -176°; O2-C3-C4-C5 -126°; C4-C5-C6-O7 -11°; C5-C6-O7-H20 -55°; C5-C6-C8-F9 -55° | 0.75 |
| 5 | C1-O2-C3-C4 -70°; O2-C3-C4-C5 126°; C4-C5-C6-O7 -8°; C5-C6-O7-H20 -57°; C5-C6-C8-F9 -54° | 0.77 |